Computed tautomers (isolated molecules, 298.15 K, machine-learned potential, ±3 kJ/mol):

tautomer A,tautomer B,ΔH (A to B) (kJ/mol),ΔG (A to B) (kJ/mol),B at equilibrium (%)
OC=C(NC1CCSC1)c1ccccc1,O=CC(NC1CCSC1)c1ccccc1,-15,-12,>99